Computed deprotonation enthalpies of CC(=O)CCC=O (isolated molecules, 298.15 K, ±1.8 kJ/mol)

| ion formed | atom | deprotonation enthalpy (kJ/mol) |
| --- | --- | --- |
| CC(=O)C[CH-]C=O | C | 1482.8 |
| CC(=O)[CH-]CC=O | C | 1493.9 |
| [CH2-]C(=O)CCC=O | C | 1513.5 |